Computed positions (Å), relaxed molecules. Atoms in no particular order

atom x y z
H1 0.206 -0.653 -0.887
C2 2.095 -1.903 -2.318
H3 -0.015 0.089 2.809
F4 4.168 -2.249 -5.002
C5 -1.879 1.285 1.591
C6 -4.043 2.288 1.824
C7 1.046 -0.995 -0.293
H8 -4.103 4.144 2.907
C9 1.005 -0.726 1.124
H10 -1.660 4.186 3.302
H11 1.836 -1.043 1.738
C12 3.094 -2.539 -2.944
C13 -2.109 3.365 2.762
C14 -0.010 -0.110 1.745
H15 3.963 -2.904 -2.412
C16 3.066 -2.787 -4.404
H17 -5.108 2.267 1.641
C18 -1.297 2.339 2.284
H19 1.245 -1.558 -2.899
H20 -3.666 0.423 0.803
C21 2.063 -1.640 -0.897
H22 2.183 -2.380 -4.894
H23 2.905 -1.987 -0.307
C24 -3.248 1.255 1.351
H25 -0.227 2.372 2.432
C26 -3.480 3.344 2.537
F27 3.113 -4.126 -4.663
O28 -1.141 0.246 1.071

Bonds of each atom but hydrogen, with their lengths:
C2: C12 1.340, H19 1.086, C21 1.445
F4: C16 1.364
C5: C18 1.389, C24 1.390, O28 1.376
C6: H17 1.081, C24 1.387, C26 1.393
C7: H1 1.084, C9 1.443, C21 1.347
C9: C7 1.443, H11 1.081, C14 1.340
C12: C2 1.340, H15 1.082, C16 1.481
C13: H10 1.080, C18 1.393, C26 1.389
C14: H3 1.082, C9 1.340, O28 1.364
C16: F4 1.364, C12 1.481, H22 1.089, F27 1.365
C18: C5 1.389, C13 1.393, H25 1.081
C21: C2 1.445, C7 1.347, H23 1.085
C24: C5 1.390, C6 1.387, H20 1.080
C26: C6 1.393, H8 1.079, C13 1.389
F27: C16 1.365
O28: C5 1.376, C14 1.364

Double bonds: C2=C12, C7=C21, C9=C14
Aromatic bonds: C5:C18, C5:C24, C6:C24, C6:C26, C13:C18, C13:C26

C12=C2 E: C16 and C21 on opposite sides
C21=C7 E: C2 and C9 on opposite sides
C9=C14 Z: C7 and O28 on the same side

SMILES: FC(F)/C=C/C=C/C=C\Oc1ccccc1

Atoms in the order of the SMILES: F4, C16, F27, C12, C2, C21, C7, C9, C14, O28, C5, C24, C6, C26, C13, C18


atom x y z
H1 2.503 1.262 -1.491
H2 -0.344 -0.558 2.807
C3 -1.192 -1.313 -0.505
C4 -0.080 -0.624 -1.153
O5 0.177 1.936 1.742
H6 2.681 -0.017 -2.692
H7 -2.112 -0.744 -0.654
O8 -1.823 1.271 0.981
H9 1.625 1.359 -3.016
H10 0.808 -0.451 1.472
O11 -1.486 -2.406 1.589
C12 -0.247 -0.385 1.736
C13 1.974 0.679 -2.243
C14 0.853 -0.036 -1.642
C15 -0.739 1.003 1.425
H16 -0.232 2.790 1.551
H17 -1.344 -2.311 -0.912
C18 -1.023 -1.458 1.003

Bonds of each atom but hydrogen, with their lengths:
C3: C4 1.460, H7 1.092, H17 1.088, C18 1.524
C4: C3 1.460, C14 1.206
O5: C15 1.345, H16 0.966
O8: C15 1.202
O11: C18 1.207
C12: H2 1.089, H10 1.090, C15 1.505, C18 1.514
C13: H1 1.089, H6 1.089, H9 1.087, C14 1.459
C14: C4 1.206, C13 1.459
C15: O5 1.345, O8 1.202, C12 1.505
C18: C3 1.524, O11 1.207, C12 1.514

Double bonds: O8=C15, O11=C18
Triple bond: C4#C14

SMILES: CC#CCC(=O)CC(=O)O

Atoms in the order of the SMILES: C13, C14, C4, C3, C18, O11, C12, C15, O8, O5